Calculated geometry and vibrations of C[Si](C)(C)[C@H]1C[C@@H](C(F)(F)F)[C@H](SC2CCOCC2)[C@@H]1NN, C14H27F3N2OSSi (isolated molecules, Å, at the energy minimum):

Frequencies (harmonic, cm-1): 17, 22, 34, 40, 45, 65, 70, 98, 111, 120, 129, 143, 151, 155, 170, 173, 180, 184, 199, 203, 225, 242, 243, 249, 258, 290, 305, 342, 356, 368, 428, 445, 469, 476, 482, 528, 566, 572, 595, 630, 656, 677, 692, 700, 703, 729, 765, 765, 784, 823, 827, 840, 854, 861, 865, 884, 905, 917, 924, 930, 961, 974, 1008, 1022, 1032, 1048, 1051, 1078, 1108, 1127, 1129, 1134, 1152, 1164, 1177, 1183, 1193, 1200, 1214, 1244, 1249, 1257, 1271, 1278, 1283, 1285, 1293, 1294, 1297, 1310, 1323, 1336, 1337, 1350, 1355, 1380, 1385, 1397, 1411, 1417, 1422, 1456, 1461, 1464, 1468, 1473, 1475, 1480, 1489, 1502, 1502, 1511, 1524, 1656, 2976, 2980, 2984, 3005, 3023, 3024, 3027, 3034, 3039, 3045, 3055, 3088, 3093, 3094, 3104, 3104, 3105, 3106, 3109, 3109, 3109, 3112, 3122, 3125, 3420, 3442, 3522
Zero-point energy: 257.4 kcal/mol
Entropy at 298.15 K (vibrations below 60 cm^-1 counted as 60): 718.9 J/(mol K)
Rotational constants (GHz): 0.335, 0.148, 0.117

49
C14H27F3N2OSSi
C -2.1448 -0.2512 0.1155
C 2.7532 -4.3656 -1.1991
H 1.7056 0.2673 0.5443
H -1.6146 2.9331 3.9060
C 1.0221 -2.6307 -0.7651
H 1.5407 -4.2448 0.5649
H -1.4480 4.1032 -0.2382
H -2.6504 3.5747 2.6303
C -0.6900 -0.4399 -0.3691
H -0.4402 5.2961 0.5745
H 1.4550 2.6528 3.4080
H -2.4729 -1.1264 0.6739
H 1.5326 4.3265 2.8615
H -1.4685 4.6185 3.4164
H 2.7746 -2.9853 0.4525
C 1.3473 3.3012 2.5367
C -0.6711 1.3573 1.2450
H 1.4960 -3.5636 -3.3172
C 0.1027 -3.4391 -1.6717
C 0.9370 -4.2417 -2.6583
H 2.1109 3.0231 1.8112
H -2.7009 0.8557 1.9284
F -4.3490 0.1048 -0.6301
H 2.8786 0.8892 -1.3867
C -1.6429 3.6064 3.0472
C -3.0972 -0.1302 -1.0429
H 1.4751 1.2845 -2.0353
H 3.3354 -3.6919 -1.8423
C -0.0427 0.9415 -0.0847
Si -0.3489 3.1370 1.7797
S 0.1186 -1.7756 0.5601
H 0.3086 4.0518 -0.4247
C -2.1495 1.0171 1.0055
H -0.5857 -2.7897 -2.2163
H -2.6417 1.8359 0.4753
N 1.8992 0.6203 -1.3922
C -0.4992 4.2465 0.2823
C 2.0444 -3.5589 -0.1209
H 1.5394 -1.8601 -1.3411
H -0.2759 0.6833 2.0176
H -0.3999 1.6245 -0.8654
H 0.3077 -4.8787 -3.2757
F -2.7643 0.8731 -1.8742
N 1.4014 1.0225 -0.0693
H 3.4325 -5.0919 -0.7584
H -0.6391 -0.7111 -1.4217
O 1.8411 -5.1020 -1.9899
H -0.4941 -4.1220 -1.0640
F -3.1282 -1.2478 -1.7826